## Calculated geometry (gas phase, Å, at the energy minimum)

### CO[C@H]1CCc2sncc2[C@H]1OCNC(C)=O, C11H16N2O3S

33
CO[C@H]1CCc2sncc2[C@H]1OCNC(C)=O C11H16N2O3S
S 3.100 -2.423 1.729
C 2.546 -1.340 0.533
C -0.638 0.583 -2.902
H 1.060 -0.925 -1.957
H -3.846 0.559 2.841
H -0.630 2.825 0.815
H 2.628 1.282 -0.578
N 1.654 -2.555 2.518
H -1.801 1.434 2.351
C -3.769 -0.110 1.987
H -0.242 -1.769 2.289
H 4.326 -0.446 -0.254
H -1.428 0.258 -2.220
O 0.380 1.119 0.621
H 3.506 -1.542 -1.348
C 0.424 -0.133 -0.073
C 1.120 0.039 -1.430
H -0.593 -0.504 -0.215
H -4.749 -0.263 1.547
H -0.380 -0.243 -3.570
C 1.218 -1.088 0.761
O -2.935 0.076 -0.246
C 3.342 -0.765 -0.598
H 3.017 0.669 -2.186
O 0.512 1.042 -2.213
H -1.002 1.418 -3.494
C -0.842 1.805 0.508
C 2.581 0.405 -1.224
N -1.869 1.264 1.363
C -2.837 0.412 0.922
H -3.398 -1.075 2.331
H -1.221 1.793 -0.509
C 0.767 -1.803 1.900

Rotational constants (GHz): 0.580, 0.326, 0.235

### CO[C@H]1CN(C#COC(=O)c2nnn[nH]2)N[C@@]1(N)/C(Br)=C(/O)F, C10H11BrFN7O4

34
CO[C@H]1CN(C#COC(=O)c2nnn[nH]2)N[C@@]1(N)/C(Br)=C(/O)F C10H11BrFN7O4
N 0.760 0.167 0.062
N -2.248 -2.340 5.487
H 0.265 -0.663 -3.093
N -0.521 -1.886 6.695
H 0.380 -1.580 7.024
C -0.282 -1.239 4.343
H -1.562 -0.443 -0.755
H -1.220 3.938 -4.205
H 3.447 0.684 -3.790
C -0.432 0.934 -1.752
N 0.169 1.370 -0.472
C -0.704 2.126 -2.618
H 2.134 -0.326 -4.437
N -2.448 -2.725 6.771
H 3.050 -0.857 -3.007
C 0.122 -0.305 1.155
O 1.747 0.738 -2.707
C -1.042 -1.821 5.462
O -0.900 3.208 -4.751
N -1.659 0.187 -1.544
H 0.956 1.974 -0.697
C -0.610 2.191 -3.948
C 2.637 0.011 -3.527
N -1.414 -2.456 7.505
H 2.022 -1.145 -1.031
Br -1.428 3.656 -1.765
F -0.188 1.169 -4.667
H 0.337 -1.685 -0.900
C 0.985 -0.817 -1.027
C -0.415 -0.783 2.116
O 0.821 -0.798 4.459
O -1.007 -1.284 3.193
C 0.643 -0.032 -2.289
H -2.395 0.835 -1.291

Rotational constants (GHz): 0.457, 0.074, 0.068

### CO[C@H]1CN(C#COC(=O)c2nnn[nH]2)N[C@@]1(N)/C(Br)=C(\O)F, C10H11BrFN7O4

34
CO[C@H]1CN(C#COC(=O)c2nnn[nH]2)N[C@@]1(N)/C(Br)=C(\O)F C10H11BrFN7O4
H -0.752 0.356 0.168
C 0.781 0.931 -1.101
H 2.611 0.043 -1.247
N 1.275 -1.230 -0.530
H -0.713 0.793 -4.570
O -0.670 3.508 -1.175
C 0.570 3.366 -1.604
C 0.115 0.045 -2.190
H -0.342 -3.235 5.233
N -1.148 -2.636 5.305
O 0.040 -2.281 2.934
N -1.922 -2.633 6.391
N 1.854 0.081 -0.570
Br 3.061 2.343 -2.306
H 0.598 -2.041 -2.371
H -0.859 2.672 -0.670
C -1.640 -1.747 4.428
N -2.710 -1.191 4.949
H 0.925 0.825 -5.262
H 0.283 1.435 0.794
H 0.464 2.018 -4.034
O -1.453 -0.672 2.313
C 0.686 -2.136 1.774
O 0.830 0.062 -3.399
C -1.057 -1.463 3.106
N -0.212 1.185 -0.057
H -0.928 0.335 -2.350
H -0.677 -1.734 -1.170
C 0.342 0.985 -4.360
N -2.857 -1.763 6.167
C 0.903 -1.611 0.699
F 1.030 4.497 -2.103
C 1.320 2.252 -1.592
C 0.251 -1.360 -1.598

Rotational constants (GHz): 0.478, 0.085, 0.081

### CO[C@H]1CN(C(=O)Nc2ccccc2)[C@H]2CCCC[C@@]2(F)[C@@H]1NN, C17H25FN4O2

49
CO[C@H]1CN(C(=O)Nc2ccccc2)[C@H]2CCCC[C@@]2(F)[C@@H]1NN C17H25FN4O2
H 1.834 1.144 -5.343
C 0.375 1.067 -3.766
H -1.746 -2.603 -2.808
H 0.879 -1.486 -1.092
N -0.928 -0.991 -0.183
C 1.132 0.279 0.128
H -2.643 1.699 2.307
H -0.552 0.377 4.095
O 2.540 0.175 0.252
H -3.282 -0.654 3.184
H -2.045 -2.341 1.883
C -0.942 0.898 1.356
C -1.564 -0.456 1.013
H 1.417 3.266 3.326
N 1.183 2.123 1.721
C -1.723 -1.647 -1.079
H -1.084 0.700 -2.232
H -2.175 -1.496 4.255
C -0.418 0.257 -2.960
H 2.072 2.149 1.236
H 1.938 -1.321 -5.586
H 4.260 0.074 -0.802
C 1.226 0.509 -4.714
C -1.608 1.486 2.585
N 1.405 2.275 3.130
H 0.569 -2.768 -4.120
H -2.109 0.986 4.612
H 0.313 2.141 -3.659
O -2.886 -1.936 -0.850
C -0.345 -1.130 -3.086
C 0.510 -1.691 -4.035
H -1.125 2.430 2.827
H -0.512 -1.691 2.452
C 0.518 -1.087 -0.151
H 0.858 0.110 2.228
H -2.605 -0.269 0.750
C 0.588 0.824 1.440
F -1.240 1.750 0.279
H 2.314 1.901 3.386
C 1.283 -0.874 -4.851
H 0.840 -1.770 0.642
H 0.883 0.972 -0.682
C -2.223 -0.807 3.410
C -1.541 -1.426 2.195
C 3.193 0.112 -1.003
H 2.964 0.994 -1.606
C -1.584 0.529 3.773
N -1.123 -2.006 -2.287
H 2.907 -0.777 -1.569

Rotational constants (GHz): 0.392, 0.194, 0.153